Calculated electron affinities of radicals (isolated molecules, 298.15 K, from a machine-learned potential, ±0.5 kcal/mol)

radical: anion; electron affinity (kcal/mol)
[CH2]S(=O)(=O)CC(C)Br: [CH2-]S(=O)(=O)CC(C)Br; 60.5